Calculated isomers of C6H7NO3 (isolated molecules, 298.15 K, ±0.2 kcal/mol)

isomer,ΔH relative to the lowest isomer listed (kcal/mol)
N#C[C@@H]1C[C@@H](CO)OC1=O,0.0
N#C[C@@H]1C[C@H](CO)OC1=O,0.1